Distorted molecules: calculated positions (Å), displacements from the relaxed shape (Å), forces (eV/Å, ±0.009) and work on the way back, half of force times distance (eV); atoms in the order of the SMILES, hydrogens last

## CO[P@@](=O)(O)OCC(C)(C)C

atom x y z dx dy dz Fx Fy Fz work
C1 2.54 -2.49 -1.29 0.09 0.01 -0.05 -1.62 -3.22 0.70 0.11
O2 2.58 -1.19 -1.70 0.05 -0.06 -0.03 0.18 3.62 0.30 0.11
P3 2.28 -0.01 -0.62 0.00 0.00 -0.02 3.72 -1.51 1.70 0.02
O4 3.07 -0.17 0.66 0.05 -0.05 0.01 -1.47 0.56 -2.39 0.06
O5 2.57 1.32 -1.44 -0.01 0.01 -0.01 2.99 1.29 0.74 0.01
O6 0.76 -0.09 -0.46 0.04 -0.07 0.03 -1.91 0.89 0.66 0.06
C7 0.07 0.81 0.57 -0.03 0.00 0.05 0.47 -1.46 -1.54 0.05
C8 -1.42 0.49 0.53 -0.02 -0.06 0.00 1.13 1.44 0.99 0.05
C9 -1.95 1.52 1.65 0.05 0.06 0.05 -3.44 -2.85 -3.22 0.25
C10 -1.99 0.84 -0.82 0.01 -0.04 0.02 1.57 -0.82 -0.97 -0.01
C11 -1.69 -0.99 0.91 -0.02 -0.08 0.03 0.35 2.34 0.71 0.09
H12 2.84 -3.13 -2.20 0.05 -0.03 -0.13 -0.45 0.78 1.78 0.14
H13 3.10 -2.74 -0.35 0.02 -0.08 0.02 0.18 0.46 -1.14 0.03
H14 1.46 -2.71 -0.96 0.05 0.04 0.04 1.27 -0.19 -0.82 -0.01
H15 3.52 1.75 -1.21 0.09 0.08 -0.02 -3.47 -1.90 -0.64 0.23
H16 0.54 0.60 1.51 0.00 0.03 0.02 0.18 -0.28 0.55 0.00
H17 0.33 1.82 0.28 0.03 -0.03 0.00 -0.24 0.30 -0.18 0.01
H18 -1.59 1.22 2.55 0.00 -0.02 -0.03 1.11 -0.73 2.67 0.03
H19 -3.12 1.24 1.67 -0.04 -0.07 0.02 2.29 1.49 0.06 0.10
H20 -1.66 2.53 1.44 0.16 0.02 0.07 -0.38 0.72 -0.31 0.03
H21 -3.01 0.67 -0.83 0.06 -0.05 -0.01 -1.96 -0.30 -0.09 0.05
H22 -1.54 0.29 -1.67 0.02 0.04 -0.06 -0.19 -0.30 0.81 0.03
H23 -1.81 1.83 -1.14 0.00 -0.09 -0.04 0.10 1.38 0.24 0.07
H24 -2.76 -1.10 0.85 -0.02 0.00 -0.07 -0.31 -0.38 0.74 0.02
H25 -1.18 -1.15 1.89 0.07 0.02 0.04 -0.86 -0.37 -0.54 0.04
H26 -1.28 -1.59 0.16 -0.04 -0.01 0.03 0.77 -0.96 -0.83 0.02

Sum of the work: 1.58 eV. Energy above the relaxed shape: 1.63 eV

## COC(=O)c1cccc(C2CC2)c1

atom x y z dx dy dz Fx Fy Fz work
C1 -1.40 0.96 -4.39 -0.12 0.01 -0.15 5.38 2.82 6.09 0.77
O2 -1.17 0.10 -3.02 -0.06 0.03 0.11 -1.81 -1.02 -5.47 0.26
C3 -0.52 0.65 -2.11 0.05 -0.01 -0.07 2.00 5.74 4.43 0.13
O4 -0.17 1.87 -2.02 0.10 0.05 -0.01 -0.63 -2.73 -1.25 0.09
C5 -0.34 -0.20 -0.92 0.07 0.09 -0.01 -4.10 -8.76 -6.09 0.51
C6 -0.82 -1.72 -1.12 -0.05 -0.09 -0.11 6.62 5.78 12.71 1.12
C7 -0.51 -2.53 0.18 0.08 -0.06 0.10 -1.98 1.86 -5.21 0.40
C8 -0.06 -2.06 1.41 -0.02 -0.09 0.15 -0.91 12.32 -9.86 1.28
C9 0.39 -0.61 1.46 0.05 0.02 0.09 -1.46 -4.25 -2.44 0.19
C10 1.05 0.05 2.60 0.13 0.18 -0.04 -16.15 -19.19 -0.17 2.77
C11 1.92 0.83 2.67 -0.07 -0.11 0.05 20.46 17.12 -2.58 1.72
C12 0.66 1.37 3.02 0.04 0.10 -0.10 1.57 -1.59 5.87 0.34
C13 0.16 0.02 0.23 0.02 -0.18 -0.04 2.13 7.29 6.10 0.76
H14 -1.71 0.30 -5.06 0.01 -0.05 -0.04 -1.76 -2.56 -2.73 -0.11
H15 -0.37 1.47 -4.56 -0.04 0.11 0.00 -1.41 -1.47 -0.22 0.05
H16 -1.89 1.78 -3.95 0.05 0.01 0.02 -1.78 0.62 -0.39 0.05
H17 -1.20 -2.02 -1.91 0.00 -0.01 0.02 -3.36 -3.18 -7.05 0.05
H18 -0.72 -3.56 -0.07 0.15 -0.05 -0.09 0.03 -0.53 0.97 0.03
H19 0.12 -2.70 1.98 0.01 -0.07 -0.13 2.68 -9.19 9.59 0.29
H20 1.04 -0.85 3.28 0.02 0.03 -0.13 0.02 1.34 0.46 0.01
H21 2.86 0.92 3.27 0.07 0.06 -0.07 -1.41 -0.73 0.29 0.08
H22 2.33 1.39 1.74 0.05 0.07 0.09 -0.76 -1.29 0.67 0.03
H23 0.50 1.52 4.05 0.01 0.10 -0.13 -0.38 -0.02 1.34 0.09
H24 0.06 1.84 2.47 0.08 -0.03 -0.01 -3.78 3.71 -4.60 0.18
H25 0.21 1.21 0.38 -0.20 -0.04 0.08 0.78 -2.09 -0.47 0.05

Sum of the work: 11.16 eV. Energy above the relaxed shape: 10.08 eV